# Computed geometry (isolated molecules, Å, at the energy minimum)

## C#CCO[C@H]1C[C@@H](C(C)=O)[C@@]2(S)C[C@](NN)(NCN)N[C@H]2O1, C13H23N5O3S

45
C13H23N5O3S
C 1.6973 5.3555 0.7030
C 1.4189 4.4689 1.4701
C 1.0732 3.3776 2.3871
O 1.7462 2.1655 2.0789
C 1.3957 1.6308 0.8446
C 2.2530 0.4227 0.5762
C 1.8653 -0.1813 -0.7728
C 2.6580 -1.4687 -1.0014
C 3.4216 -1.5934 -2.2888
O 2.6849 -2.3285 -0.1482
C 0.3451 -0.4164 -0.8980
S 0.0154 -0.6069 -2.6878
C -0.2451 -1.5849 -0.0839
C -1.5977 -1.0861 0.4723
N -1.4698 -1.0314 1.9335
N -2.4850 -0.1902 2.4884
N -2.7268 -1.9664 0.2262
C -3.4855 -1.8170 -0.9925
N -2.7720 -2.4640 -2.0923
N -1.7549 0.2172 -0.1800
C -0.4699 0.7818 -0.3681
O 0.0385 1.2380 0.9044
H 1.9465 6.1410 0.0332
H -0.0064 3.2230 2.3772
H 1.3793 3.6332 3.3981
H 1.5112 2.3884 0.0544
H 2.1046 -0.3004 1.3783
H 3.3050 0.7098 0.5700
H 2.1390 0.5314 -1.5582
H 3.9442 -2.5443 -2.3209
H 2.7314 -1.5062 -3.1273
H 4.1363 -0.7719 -2.3666
H -1.1322 -1.3099 -2.5542
H -0.3857 -2.4710 -0.6926
H 0.4118 -1.8620 0.7395
H -0.5627 -0.6315 2.1359
H -2.1324 0.7555 2.5968
H -2.6979 -0.5440 3.4096
H -3.3402 -1.9074 1.0260
H -3.6360 -0.7749 -1.2851
H -4.4630 -2.2675 -0.7984
H -3.3229 -2.4160 -2.9406
H -2.6365 -3.4426 -1.8687
H -2.4204 0.8188 0.2859
H -0.4793 1.6256 -1.0629

Rotational constants (GHz): 0.324, 0.216, 0.164

## CSc1cc(C=O)c([N+](=O)[O-])o1, C6H5NO4S

17
C6H5NO4S
C 0.2372 0.8088 -3.2154
S -0.3576 -0.7756 -2.6059
C -0.1978 -0.4548 -0.9135
C 0.2283 0.6089 -0.1743
C 0.1111 0.2164 1.1941
C 0.4666 1.0688 2.3472
O 0.8783 2.1947 2.1789
C -0.3794 -1.0571 1.1561
N -0.7126 -1.9855 2.1916
O -1.1491 -3.0743 1.8621
O -0.5266 -1.5985 3.3412
O -0.5750 -1.4851 -0.1032
H -0.4002 1.6173 -2.8675
H 0.1837 0.7483 -4.2987
H 1.2681 0.9740 -2.9133
H 0.5851 1.5607 -0.5223
H 0.3398 0.6330 3.3430

Rotational constants (GHz): 1.204, 0.580, 0.392

## C=C(C)CC(=O)NCC, C7H13NO

22
C7H13NO
C -1.1369 0.4804 2.4934
C -0.8968 1.0429 1.3060
C 0.1861 2.0588 1.0978
C -1.6879 0.6722 0.0832
C -0.8874 -0.1193 -0.9453
O -1.0011 0.0712 -2.1444
N -0.0790 -1.0746 -0.4266
C 0.7651 -1.8917 -1.2765
C 2.0720 -1.2034 -1.6362
H -1.9333 -0.2405 2.6203
H -0.5549 0.7415 3.3666
H 0.7482 2.2367 2.0117
H 0.8784 1.7316 0.3194
H -0.2425 3.0045 0.7620
H -2.5542 0.0696 0.3603
H -2.0471 1.5602 -0.4353
H 0.0294 -1.1080 0.5722
H 0.1985 -2.1073 -2.1797
H 0.9501 -2.8323 -0.7594
H 1.8664 -0.2633 -2.1446
H 2.6639 -1.8318 -2.3009
H 2.6630 -0.9974 -0.7440

Rotational constants (GHz): 2.411, 0.992, 0.901